Bonds broken and formed (calculated, gas phase, 298.15 K, bond dissociation enthalpies in kcal/mol, from a machine-learned potential, ±0.5 kcal/mol):

CCCC=NCOC + [H][H] (hydrogen) -> CC (ethane) + CC=NCOC: ΔH -10.5 kcal/mol
  broken: C-C in CCCC=NCOC 77.5, H-H in [H][H] (hydrogen) 104.1
  formed: C-H in CC (ethane) 101.0, C-H in CC=NCOC 91.1

C=CC1CCC(Cc2ccccc2)C1 + C (methane) -> CCc1ccccc1 (ethylbenzene) + C=CC1CCCC1 (vinylcyclopentane): ΔH 5.4 kcal/mol
  broken: C-C in C=CC1CCC(Cc2ccccc2)C1 74.4, C-H in C (methane) 104.7
  formed: C-C in CCc1ccccc1 (ethylbenzene) 77.5, C-H in C=CC1CCCC1 (vinylcyclopentane) 96.2

CC(=O)Oc1cnc(Cl)nc1 + Cl (hydrogen chloride) -> CCl (chloromethane) + O=COc1cnc(Cl)nc1: ΔH 15.6 kcal/mol
  broken: C-C in CC(=O)Oc1cnc(Cl)nc1 96.1, Cl-H in Cl (hydrogen chloride) 103.0
  formed: C-Cl in CCl (chloromethane) 83.6, C-H in O=COc1cnc(Cl)nc1 99.9